## Calculated enthalpies of homolysis (gas phase, 298.15 K, some bonds left out, ±2 kJ/mol)

### CC#CCB(C)C

| bond | radicals formed | enthalpy of homolysis (kJ/mol) |
| --- | --- | --- |
| C-C | methyl radical, [CH3] + [C]#CCB(C)C | 517 |
| C-C | [C]#CC + [CH2]B(C)C | 498 |
| C-B | [CH2]C#CC + C[B]C | 385 |
| C-B | C[B]CC#CC + methyl radical, [CH3] | 437 |
| C-H | [CH2]C#CCB(C)C + hydrogen atom, [H] | 378 |
| C-H | CC#C[CH]B(C)C + hydrogen atom, [H] | 346 |
| C-H | [CH2]B(C)CC#CC + hydrogen atom, [H] | 402 |

### COC1CCN(S)CC1

| bond | radicals formed | enthalpy of homolysis (kJ/mol) |
| --- | --- | --- |
| C-O | methyl radical, [CH3] + [O]C1CCN(S)CC1 | 351 |
| C-O | methoxy radical, C[O] + SN1CC[CH]CC1 | 362 |
| N-S | COC1CC[N]CC1 + sulfanyl radical, [SH] | 264 |
| C-H | [CH2]OC1CCN(S)CC1 + hydrogen atom, [H] | 398 |
| C-H | CO[C]1CCN(S)CC1 + hydrogen atom, [H] | 398 |
| C-H | COC1[CH]CN(S)CC1 + hydrogen atom, [H] | 422 |
| C-H | COC1C[CH]N(S)CC1 + hydrogen atom, [H] | 391 |
| S-H | COC1CCN([S])CC1 + hydrogen atom, [H] | 293 |

### O=[N+]([O-])c1ccc(O)o1

| bond | radicals formed | enthalpy of homolysis (kJ/mol) |
| --- | --- | --- |
| C-O | O=[N+]([O-])c1cc[c]o1 + hydroxyl radical, [OH] | 503 |
| C-H | O=[N+]([O-])c1[c]cc(O)o1 + hydrogen atom, [H] | 510 |
| C-H | O=[N+]([O-])c1c[c]c(O)o1 + hydrogen atom, [H] | 512 |
| O-H | [O]c1ccc([N+](=O)[O-])o1 + hydrogen atom, [H] | 295 |

### O=c1ccocc1

| bond | radicals formed | enthalpy of homolysis (kJ/mol) |
| --- | --- | --- |
| C-H | O=c1[c]cocc1 + hydrogen atom, [H] | 487 |
| C-H | O=c1c[c]occ1 + hydrogen atom, [H] | 472 |

### C=CC(C#N)NC=CC

| bond | radicals formed | enthalpy of homolysis (kJ/mol) |
| --- | --- | --- |
| C-C | vinyl radical, [CH]=C + CC=CN[CH]C#N | 344 |
| C-C | C=C[CH]NC=CC + [C]#N | 398 |
| C-N | C=C[CH]C#N + CC=C[NH] | 202 |
| C-N | C=CC([NH])C#N + [CH]=CC | 423 |
| C-C | [CH]=CNC(C#N)C=C + methyl radical, [CH3] | 431 |
| C-H | [CH]=CC(C#N)NC=CC + hydrogen atom, [H] | 470 |
| C-H | C=[C]C(C#N)NC=CC + hydrogen atom, [H] | 464 |
| C-H | C=C[C](C#N)NC=CC + hydrogen atom, [H] | 301 |
| N-H | C=CC(C#N)[N]C=CC + hydrogen atom, [H] | 348 |
| C-H | C=CC(C#N)N[C]=CC + hydrogen atom, [H] | 451 |
| C-H | C=CC(C#N)NC=[C]C + hydrogen atom, [H] | 456 |
| C-H | [CH2]C=CNC(C#N)C=C + hydrogen atom, [H] | 356 |

### C=CNC(=O)NP(C)C

| bond | radicals formed | enthalpy of homolysis (kJ/mol) |
| --- | --- | --- |
| C-N | vinyl radical, [CH]=C + CP(C)NC([NH])=O | 450 |
| C-N | C=C[NH] + CP(C)N[C]=O | 341 |
| C-N | C=CN[C]=O + CP(C)[NH] | 364 |
| N-P | C=CNC([NH])=O + C[P]C | 361 |
| C-P | C=CNC(=O)N[P]C + methyl radical, [CH3] | 306 |
| C-H | [CH]=CNC(=O)NP(C)C + hydrogen atom, [H] | 479 |
| C-H | C=[C]NC(=O)NP(C)C + hydrogen atom, [H] | 454 |
| N-H | C=C[N]C(=O)NP(C)C + hydrogen atom, [H] | 383 |
| N-H | C=CNC(=O)[N]P(C)C + hydrogen atom, [H] | 379 |
| C-H | [CH2]P(C)NC(=O)NC=C + hydrogen atom, [H] | 411 |

### N#CC1CC(=O)N(S)C1

| bond | radicals formed | enthalpy of homolysis (kJ/mol) |
| --- | --- | --- |
| C-C | [C]#N + O=C1C[CH]CN1S | 486 |
| N-S | N#CC1C[N]C(=O)C1 + sulfanyl radical, [SH] | 298 |
| C-H | N#C[C]1CC(=O)N(S)C1 + hydrogen atom, [H] | 377 |
| C-H | N#CC1[CH]C(=O)N(S)C1 + hydrogen atom, [H] | 407 |
| S-H | N#CC1CC(=O)N([S])C1 + hydrogen atom, [H] | 317 |
| C-H | N#CC1[CH]N(S)C(=O)C1 + hydrogen atom, [H] | 398 |

### NC(=O)CC=CCF

| bond | radicals formed | enthalpy of homolysis (kJ/mol) |
| --- | --- | --- |
| C-N | amino radical, [NH2] + O=[C]CC=CCF | 416 |
| C-C | N[C]=O + [CH2]C=CCF | 305 |
| C-C | [CH2]C(N)=O + [CH]=CCF | 412 |
| C-C | [CH]=CCC(N)=O + [CH2]F | 431 |
| C-F | [CH2]C=CCC(N)=O + fluorine atom, [F] | 407 |
| N-H | [NH]C(=O)CC=CCF + hydrogen atom, [H] | 472 |
| C-H | NC(=O)[CH]C=CCF + hydrogen atom, [H] | 346 |
| C-H | NC(=O)C[C]=CCF + hydrogen atom, [H] | 455 |
| C-H | NC(=O)CC=[C]CF + hydrogen atom, [H] | 461 |
| C-H | NC(=O)CC=C[CH]F + hydrogen atom, [H] | 354 |